Enthalpies of homolysis (computed, gas phase, 298.15 K, from a machine-learned potential, ±1.9 kJ/mol)

CC(=O)CN=C=O

bond  radicals formed                         enthalpy of homolysis (kJ/mol)
C-H   [CH2]C(=O)CN=C=O + hydrogen atom ([H])  404
C-C   methyl radical ([CH3]) + O=[C]CN=C=O    362
C-N   [CH2]C(C)=O + [N]=C=O                   361
C-H   CC(=O)[CH]N=C=O + hydrogen atom ([H])   348
C-C   acetyl radical (C[C]=O) + [CH2]N=C=O    326

CC(=O)OCN=C=O

bond  radicals formed                          enthalpy of homolysis (kJ/mol)
C-H   [CH2]C(=O)OCN=C=O + hydrogen atom ([H])  412
C-O   acetyl radical (C[C]=O) + [O]CN=C=O      412
C-C   methyl radical ([CH3]) + O=[C]OCN=C=O    401
C-H   CC(=O)O[CH]N=C=O + hydrogen atom ([H])   396
C-N   [CH2]OC(C)=O + [N]=C=O                   386
C-O   CC([O])=O + [CH2]N=C=O                   351

CC(C)(C)CN=C=O

bond  radicals formed                             enthalpy of homolysis (kJ/mol)
C-H   [CH2]C(C)(C)CN=C=O + hydrogen atom ([H])    430
C-N   [CH2]C(C)(C)C + [N]=C=O                     390
C-H   CC(C)(C)[CH]N=C=O + hydrogen atom ([H])     390
C-C   methyl radical ([CH3]) + C[C](C)CN=C=O      374
C-C   tert-butyl radical (C[C](C)C) + [CH2]N=C=O  344

CC(C)CN=C=O

bond  radicals formed                          enthalpy of homolysis (kJ/mol)
C-H   [CH2]C(C)CN=C=O + hydrogen atom ([H])    427
C-H   C[C](C)CN=C=O + hydrogen atom ([H])      412
C-H   CC(C)[CH]N=C=O + hydrogen atom ([H])     388
C-N   [CH2]C(C)C + [N]=C=O                     387
C-C   methyl radical ([CH3]) + C[CH]CN=C=O     377
C-C   isopropyl radical (C[CH]C) + [CH2]N=C=O  346